## Bonds broken and formed (calculated, isolated molecules, 298.15 K, bond dissociation enthalpies in kcal/mol, ±0.4 kcal/mol)

NCOO + C -> CCN + OO: ΔH 4.8 kcal/mol
  broken: C-O in NCOO 69.5, C-H in C 104.7
  formed: C-C in CCN 82.5, O-H in OO 86.9